Distorted molecules, calculated positions (Å) and forces (meV/Å, ±9). Atoms in the order of the SMILES, hydrogens last

C=CC[C@H](N)C(=O)NC[S@@](C)=O:

Energy above the relaxed shape: 1469 meV

26
positions, forces
C -1.976 -1.286 2.183 3988 -813 -2387
C -0.713 -1.380 1.620 -4367 -631 -770
C 0.461 -0.763 2.119 4121 -724 2691
C 0.951 0.461 1.387 -195 3256 1634
N -0.054 1.580 1.596 1442 -1643 -3560
C 1.293 0.213 -0.078 -1842 346 3843
O 1.751 -0.840 -0.333 2271 -3669 -1656
N 0.949 1.139 -0.897 -705 3268 -3616
C 1.213 1.028 -2.347 -68 -3187 2223
S -0.275 0.739 -3.299 659 -3361 -1027
C -0.793 -0.907 -2.467 968 1798 -398
O -1.247 1.749 -2.962 -1324 1514 908
H -2.041 -0.871 3.105 -477 1319 2626
H -2.808 -1.737 1.754 -1205 -630 -715
H -0.655 -1.857 0.647 139 -72 20
H 0.361 -0.506 3.217 -64 -36 -1172
H 1.363 -1.481 2.112 -1425 636 -133
H 1.926 0.875 1.845 -1372 -895 -485
H -0.979 1.248 1.447 -715 -206 192
H 0.040 2.087 2.401 319 1060 2302
H 0.407 1.942 -0.557 471 -599 -6
H 1.565 1.904 -2.729 1058 2538 -842
H 1.982 0.202 -2.535 -1237 992 310
H 0.017 -1.626 -2.583 -129 114 293
H -1.699 -1.222 -2.912 -743 -301 -976
H -1.071 -0.627 -1.467 431 -72 697

C=C[C@H](C=O)CC(C)C:

Energy above the relaxed shape: 1231 meV

23
positions, forces
C -1.646 0.852 -2.779 -7449 -1096 -7518
C -0.635 1.116 -2.146 7300 172 6031
C -0.505 0.794 -0.626 -381 1120 -670
C -0.368 2.147 0.052 -347 -565 -1036
O 0.645 2.561 0.524 1159 389 780
C 0.591 -0.171 -0.280 2786 1434 1169
C 0.710 -0.535 1.233 -954 -1147 -951
C -0.561 -1.338 1.655 -1376 3524 826
C 1.922 -1.478 1.446 -1583 337 107
H -2.624 0.481 -2.417 863 331 100
H -1.633 1.033 -3.944 -164 -461 2326
H 0.333 1.327 -2.572 -73 534 -399
H -1.479 0.412 -0.374 -462 -329 392
H -1.222 2.817 -0.055 -576 99 81
H 1.644 0.267 -0.516 -1827 -428 -75
H 0.503 -1.062 -0.849 -168 -926 -551
H 0.813 0.380 1.846 -70 -497 -343
H -0.441 -1.520 2.715 -189 -650 210
H -1.541 -0.659 1.609 2000 -1341 -61
H -0.764 -2.209 1.080 167 -765 -381
H 2.001 -1.665 2.510 98 -396 137
H 2.812 -1.007 1.134 1111 456 -464
H 1.767 -2.408 0.880 133 206 294

CP(C)[C@H](O)/C=C/C(=O)c1ccc(N)cc1:

Energy above the relaxed shape: 573 meV

32
positions, forces
C -1.559 4.518 -1.160 24 1067 910
P -2.376 3.576 0.181 -318 48 147
C -0.989 3.374 1.344 1236 -692 -968
C -2.470 1.852 -0.591 -1073 890 -433
O -3.209 0.989 0.274 44 330 -120
C -1.155 1.298 -0.889 711 -155 -563
C -0.652 0.210 -0.305 904 -190 -374
C 0.723 -0.241 -0.686 -665 -1939 1784
O 1.491 0.414 -1.317 1061 1782 -1486
C 1.205 -1.579 -0.175 388 -272 -307
C 2.584 -1.923 -0.332 -2460 2706 -538
C 3.007 -3.134 0.096 4001 573 -1221
C 2.194 -4.063 0.606 -2190 -1777 1291
N 2.657 -5.290 1.084 2262 674 -797
C 0.829 -3.738 0.745 139 -2940 1147
C 0.343 -2.549 0.369 -981 2500 -652
H -2.222 4.552 -2.005 -183 83 -475
H -1.401 5.573 -0.793 -172 -1066 -398
H -0.603 4.100 -1.426 335 -109 -194
H -0.791 4.258 1.927 -59 360 57
H -1.215 2.565 2.018 -168 -304 340
H -0.055 3.069 0.787 -814 414 607
H -3.028 2.041 -1.555 424 -270 735
H -3.959 1.494 0.625 333 -147 -200
H -0.513 1.806 -1.643 -635 -349 596
H -1.167 -0.365 0.437 -389 63 119
H 3.177 -1.122 -0.813 7 -930 461
H 4.089 -3.332 -0.047 -720 -186 265
H 1.998 -6.009 1.146 -1129 -928 71
H 3.523 -5.635 0.626 -1041 546 587
H 0.167 -4.509 1.195 442 639 -402
H -0.727 -2.298 0.467 684 -423 16

N#C/C=C\CC(F)(F)F:

Energy above the relaxed shape: 217 meV

13
positions, forces
N -1.972 0.106 2.573 -3306 1736 1680
C -1.045 -0.368 2.146 2911 -1437 -1669
C 0.086 -0.973 1.533 22 -1822 1525
C 0.644 -0.542 0.423 1912 -185 -625
C 0.258 0.703 -0.268 -826 -17 -841
C -0.001 0.443 -1.739 -1821 -695 54
F -0.368 1.543 -2.402 322 -72 213
F 1.043 -0.090 -2.348 395 -14 -196
F -1.043 -0.446 -1.891 893 638 158
H 0.454 -1.894 2.041 -273 915 -537
H 1.554 -1.078 0.075 -905 420 97
H 1.059 1.425 -0.277 209 373 387
H -0.670 1.099 0.173 467 160 -246